Calculated forces (±0.2 kcal/mol/Å), one bond to hydrogen stretched or pressed. Atoms in the order of the SMILES, hydrogens last

molecule,bond,relaxed length (Å),length (Å),"force on H, away from its neighbour (kcal/mol/Å)",energy above the relaxed shape (kcal/mol)
C[S@](=O)/C=C\[C@H](C=O)[Si](C)(C)C,C11–H23,1.091,1.004,84.6,3.4
COC(=O)[C@H]1C[C@@H]1/C=C\c1cccs1,C13–H26,1.076,1.291,-99.5,13.0